**Computed isomers of C8H16O (gas phase, 298.15 K, machine-learned potential, ±0.19 kcal/mol)**

| isomer | enthalpy above the lowest of these (kcal/mol) |
| --- | --- |
| CO[C@@H]1CCCC[C@@H]1C | 0.4 |
| CO[C@@H]1CCCC[C@H]1C | 0.0 |